One bond to hydrogen stretched or pressed, calculated positions (Å) and forces (kcal/mol/Å, ±0.2). Atoms in the order of the SMILES, hydrogens last

| molecule | bond | relaxed length (Å) | length (Å) | force on H, away from its neighbour (kcal/mol/Å) | energy above the relaxed shape (kcal/mol) |
| --- | --- | --- | --- | --- | --- |
| CO[C@H]1C[C@@H]1/C=C\c1cccs1 | C9–H22 | 1.080 | 1.397 | -110.7 | 23.6 |

CO[C@H]1C[C@@H]1/C=C\c1cccs1:

atom x y z Fx Fy Fz
C1 2.979 -1.025 -0.125 0.5 -0.3 0.2
O2 3.114 0.382 -0.193 0.1 0.2 0.1
C3 2.228 1.015 0.666 -0.2 -0.1 -0.2
C4 1.795 2.377 0.287 -0.4 -0.2 0.5
C5 0.802 1.228 0.194 0.1 0.0 0.2
C6 -0.299 1.156 1.163 -0.4 -0.3 -0.3
C7 -1.455 0.476 1.064 1.7 0.5 0.6
C8 -1.947 -0.388 0.006 -3.5 3.4 6.8
C9 -3.214 -0.923 -0.036 -62.5 13.0 72.3
C10 -3.443 -1.757 -1.159 -6.2 -1.8 1.7
C11 -2.343 -1.858 -1.961 -0.6 0.9 1.2
S12 -1.033 -0.939 -1.354 -0.9 0.5 -0.1
H13 3.707 -1.448 -0.810 -0.1 0.1 0.0
H14 1.974 -1.337 -0.417 -0.2 0.0 -0.1
H15 3.182 -1.389 0.886 -0.1 0.1 -0.3
H16 2.368 0.786 1.718 0.0 -0.1 0.2
H17 2.176 2.761 -0.646 0.3 0.2 -0.5
H18 1.645 3.103 1.072 0.1 0.0 -0.2
H19 0.622 0.878 -0.811 0.0 0.2 0.0
H20 -0.152 1.727 2.073 -0.1 0.0 0.0
H21 -2.150 0.569 1.891 -0.3 -0.4 -0.5
H22 -4.141 -0.705 0.986 72.9 -15.9 -81.8
H23 -4.376 -2.260 -1.361 0.3 0.0 0.1
H24 -2.231 -2.418 -2.873 -0.4 -0.1 -0.1